Computed tautomers (isolated molecules, 298.15 K, ±1.2 to 3 kJ/mol)

| tautomer A | tautomer B | ΔH (A to B) (kJ/mol) | ΔG (A to B) (kJ/mol) | B at equilibrium (%) |
| --- | --- | --- | --- | --- |
| CC(=CO)N=O | CC(C=O)N=O | 15 | 12 | <1 |
| CC(C=O)=NO | CC(C=O)N=O | 90 | 89 | <1 |
| NC1COC(=CO)C1 | NC1COC(C=O)C1 | -25 | -23 | >99 |
| C=C(O)Nc1c[nH]ccc1=N | CC(=O)Nc1cnccc1N | -155 | -156 | >99 |
| C=C(O)Nc1cnccc1N | CC(=O)Nc1cnccc1N | -101 | -102 | >99 |
| CC(O)=Nc1cnccc1N | CC(=O)Nc1cnccc1N | -44 | -43 | >99 |
| CC(=O)Nc1c[nH]ccc1=N | CC(=O)Nc1cnccc1N | -38 | -37 | >99 |
| CC(=O)C1C=CC=C2C=C(C#N)N=C21 | CC(=O)c1cccc2cc(C#N)[nH]c12 | -174 | -171 | >99 |
| C=C(O)c1cccc2cc(C#N)[nH]c12 | CC(=O)c1cccc2cc(C#N)[nH]c12 | -63 | -64 | >99 |
| C=C(O)C1C=CC=C2C=C(C#N)N=C21 | CC(=O)c1cccc2cc(C#N)[nH]c12 | -215 | -215 | >99 |
| C=CCC1C=CCCC1=CO | C=CCC1C=CCCC1C=O | -33 | -33 | >99 |
| CP(C)c1ccn[nH]1 | CP(C)c1cc[nH]n1 | 5 | 5 | 12 |